Tautomers, computed (gas phase, 298.15 K, ±3 kJ/mol)

| tautomer A | tautomer B | ΔH (A to B) (kJ/mol) | ΔG (A to B) (kJ/mol) | B at equilibrium (%) |
| --- | --- | --- | --- | --- |
| CC(=O)Nc1cccnc1S(C)(=O)=O | CC(O)=Nc1cccnc1S(C)(=O)=O | 52.5 | 54.0 | <1 |
| CC(=O)Nc1cccnc1S(C)(=O)=O | C=C(O)Nc1cccnc1S(C)(=O)=O | 105.6 | 108.4 | <1 |
| CC(=O)Nc1ncccc1-c1ccc(Cl)cc1 | CC(=O)N=c1[nH]cccc1-c1ccc(Cl)cc1 | 19.6 | 19.6 | <1 |
| CC(=O)Nc1ncccc1-c1ccc(Cl)cc1 | C=C(O)Nc1ncccc1-c1ccc(Cl)cc1 | 71.9 | 73.5 | <1 |
| CC(=O)Nc1ncccc1-c1ccc(Cl)cc1 | CC(O)=Nc1ncccc1-c1ccc(Cl)cc1 | 12.2 | 13.5 | <1 |
| CC(=O)Nc1ncccc1-c1ccc(Cl)cc1 | C=C(O)N=c1[nH]cccc1-c1ccc(Cl)cc1 | 123.9 | 125.9 | <1 |
| CC(=O)Nc1ncccc1-c1ccc(N)cc1 | CC(=O)N=c1[nH]cccc1-c1ccc(N)cc1 | 20.9 | 21.5 | <1 |
| CC(=O)Nc1ncccc1-c1ccc(N)cc1 | C=C(O)N=c1[nH]cccc1-c1ccc(N)cc1 | 125.4 | 128.2 | <1 |
| CC(=O)Nc1ncccc1-c1ccc(N)cc1 | C=C(O)Nc1ncccc1-c1ccc(N)cc1 | 69.6 | 71.8 | <1 |
| CC(=O)Nc1ncccc1-c1ccc(N)cc1 | CC(O)=Nc1ncccc1-c1ccc(N)cc1 | 14.4 | 16.3 | <1 |
| CC(=O)Nc1ncccc1C(F)(F)F | C=C(O)N=c1[nH]cccc1C(F)(F)F | 124.5 | 125.9 | <1 |
| CC(=O)Nc1ncccc1C(F)(F)F | CC(O)=Nc1ncccc1C(F)(F)F | 11.4 | 12.6 | <1 |
| CC(=O)Nc1ncccc1C(F)(F)F | C=C(O)Nc1ncccc1C(F)(F)F | 71.4 | 72.5 | <1 |
| CC(=O)Nc1ncccc1C(F)(F)F | CC(=O)N=c1[nH]cccc1C(F)(F)F | 21.6 | 21.3 | <1 |
| CC(=O)Nc1ncccc1OC(C)=O | CC(=O)Oc1cccnc1N=C(C)O | 11.3 | 13.9 | <1 |
| CC(=O)Nc1ncccc1OC(C)=O | C=C(O)Oc1ccc[nH]c1=NC(C)=O | 111.4 | 117.1 | <1 |
| CC(=O)Nc1ncccc1OC(C)=O | C=C(O)Oc1cccnc1N=C(C)O | 106.9 | 114.0 | <1 |
| CC(=O)Nc1ncccc1OC(C)=O | C=C(O)N=c1[nH]cccc1OC(=C)O | 221.5 | 228.7 | <1 |
| CC(=O)Oc1cccnc1C(=O)O | C=C(O)Oc1cccnc1C(=O)O | 104.4 | 107.5 | <1 |
| CC(=O)Oc1cccnc1CC(=O)O | C=C(O)Oc1cccnc1C=C(O)O | 144.7 | 148.9 | <1 |
| CC(=O)Oc1cccnc1CC(=O)O | C=C(O)Oc1cccnc1CC(=O)O | 88.9 | 94.5 | <1 |
| CC(=O)Oc1cccnc1CC(=O)O | C=C(O)OC1=CC=CNC1=CC(=O)O | 127.3 | 131.2 | <1 |
| CC(=O)Oc1cccnc1CC(=O)O | CC(=O)OC1=CC=CNC1=CC(=O)O | 24.8 | 26.5 | <1 |
| CC(=O)Oc1cccnc1F | C=C(O)Oc1cccnc1F | 105.8 | 107.7 | <1 |
| CC(=O)Oc1cccnc1N=[N+]=[N-] | C=C(O)Oc1cccnc1N=[N+]=[N-] | 105.8 | 107.6 | <1 |
| CC(=O)Oc1cccnc1ON=O | C=C(O)Oc1cccnc1ON=O | 109.3 | 109.7 | <1 |
| CC(=O)Oc1cccnc1OO | C=C(O)Oc1cccnc1OO | 105.9 | 107.7 | <1 |
| CC(=O)Oc1cccnc1P(C)(C)=O | C=C(O)Oc1cccnc1P(C)(C)=O | 87.4 | 89.9 | <1 |